## Computed bond dissociation enthalpies (isolated molecules, 298.15 K, machine-learned potential, ±0.5 kcal/mol)

### c1nc2c(o1)CNCN2

| bond | radicals formed | bond dissociation enthalpy (kcal/mol) |
| --- | --- | --- |
| C-H | [CH]1NCNc2ncoc21 + [H] | 81.2 |
| N-H | c1nc2c(o1)CNC[N]2 + [H] | 85.0 |
| C-H | [CH]1NCc2ocnc2N1 + [H] | 92.0 |
| N-H | c1nc2c(o1)C[N]CN2 + [H] | 99.2 |
| C-H | [c]1nc2c(o1)CNCN2 + [H] | 118.7 |

### c1nc2c(o1)COCC2

| bond | radicals formed | bond dissociation enthalpy (kcal/mol) |
| --- | --- | --- |
| C-H | [CH]1OCCc2ncoc21 + [H] | 83.4 |
| C-H | [CH]1COCc2ocnc21 + [H] | 90.7 |
| C-H | [CH]1Cc2ncoc2CO1 + [H] | 97.2 |
| C-H | [c]1nc2c(o1)COCC2 + [H] | 118.8 |

### c1nc2c(o1)CSCC2

| bond | radicals formed | bond dissociation enthalpy (kcal/mol) |
| --- | --- | --- |
| C-H | [CH]1SCCc2ncoc21 + [H] | 81.4 |
| C-H | [CH]1CSCc2ocnc21 + [H] | 89.5 |
| C-H | [CH]1Cc2ncoc2CS1 + [H] | 93.9 |
| C-H | [c]1nc2c(o1)CSCC2 + [H] | 118.5 |

### c1nc2c(s1)CC2

| bond | radicals formed | bond dissociation enthalpy (kcal/mol) |
| --- | --- | --- |
| C-H | [CH]1Cc2ncsc21 + [H] | 92.1 |
| C-H | [CH]1Cc2scnc21 + [H] | 95.0 |
| C-H | [c]1nc2c(s1)CC2 + [H] | 111.5 |

### c1nc2c(s1)CCCC2

| bond | radicals formed | bond dissociation enthalpy (kcal/mol) |
| --- | --- | --- |
| C-H | [CH]1CCCc2ncsc21 + [H] | 85.2 |
| C-H | [CH]1CCCc2scnc21 + [H] | 87.8 |
| C-H | [CH]1CCc2scnc2C1 + [H] | 99.0 |
| C-H | [CH]1CCc2ncsc2C1 + [H] | 99.3 |
| C-H | [c]1nc2c(s1)CCCC2 + [H] | 110.9 |

### c1nc2c(s1)CCCN2

| bond | radicals formed | bond dissociation enthalpy (kcal/mol) |
| --- | --- | --- |
| C-H | [CH]1CCNc2ncsc21 + [H] | 82.8 |
| N-H | c1nc2c(s1)CCC[N]2 + [H] | 86.9 |
| C-H | [CH]1CCc2scnc2N1 + [H] | 90.8 |
| C-H | [CH]1CNc2ncsc2C1 + [H] | 100.3 |
| C-H | [c]1nc2c(s1)CCCN2 + [H] | 111.6 |

### c1nc2c(s1)CCN2

| bond | radicals formed | bond dissociation enthalpy (kcal/mol) |
| --- | --- | --- |
| C-H | [CH]1CNc2ncsc21 + [H] | 81.1 |
| N-H | c1nc2c(s1)CC[N]2 + [H] | 82.1 |
| C-H | [CH]1Cc2scnc2N1 + [H] | 90.9 |
| C-H | [c]1nc2c(s1)CCN2 + [H] | 111.9 |

### c1nc2c(s1)CNCS2

| bond | radicals formed | bond dissociation enthalpy (kcal/mol) |
| --- | --- | --- |
| C-H | [CH]1NCSc2ncsc21 + [H] | 79.4 |
| C-H | [CH]1NCc2scnc2S1 + [H] | 92.3 |
| N-H | c1nc2c(s1)C[N]CS2 + [H] | 97.1 |
| C-H | [c]1nc2c(s1)CNCS2 + [H] | 111.5 |